Bonds broken and formed, computed (gas phase, 298.15 K, bond dissociation enthalpies in kJ/mol, ±2 kJ/mol)

NC(=O)CCCCCC(F)(F)F + C (methane) → CCCCCC(N)=O + CC(F)(F)F
Broken: C-C in NC(=O)CCCCCC(F)(F)F 390.8, C-H in C (methane) 438.0
Formed: C-C in CCCCCC(N)=O 374.6, C-H in CC(F)(F)F 444.0
ΔH = 828.8 - 818.6 = 10.2 kJ/mol

NC(=O)CCCCCCc1ccccc1 + [H][H] (hydrogen) → CCCCCC(N)=O + Cc1ccccc1 (toluene)
Broken: C-C in NC(=O)CCCCCCc1ccccc1 328.7, H-H in [H][H] (hydrogen) 435.4
Formed: C-H in CCCCCC(N)=O 424.3, C-H in Cc1ccccc1 (toluene) 374.7
ΔH = 764.1 - 799.0 = -34.9 kJ/mol

NC(=O)CCCCCF + Br (hydrogen bromide) → FCBr + CCCCC(N)=O
Broken: C-C in NC(=O)CCCCCF 383.8, Br-H in Br (hydrogen bromide) 364.7
Formed: C-Br in FCBr 291.9, C-H in CCCCC(N)=O 424.7
ΔH = 748.5 - 716.6 = 31.9 kJ/mol

NC(=O)CCCCCS + C (methane) → CCS + CCCCC(N)=O
Broken: C-C in NC(=O)CCCCCS 348.6, C-H in C (methane) 438.0
Formed: C-C in CCS 350.0, C-H in CCCCC(N)=O 424.7
ΔH = 786.6 - 774.7 = 11.9 kJ/mol